Molecules heated until they break, 1.5 ps at each temperature, computed

| SMILES | first breaks at (K) | bonds broken | pieces |
| --- | --- | --- | --- |
| c1c(SSCC2CC2)c(SSCC2CC2)c2cc(SSCC3CC3)c(SSCC3CC3)cc2c1SSCC1CC1 | 2500 | C–C and C–S | C26H31S10 and C4H7 |
| CC1CC12CC2C | 3200 | 3 C–C | C4H6 and C3H6 |
| O=C(N/C=C/F)N(C(=O)N/C=C/F)C(=O)N/C=C/F | 4000 | C–H and 3 C–N | C4H3FN2O2, C2H3FN, C2H2FN, CO and H |
| O=C(O)OC(=O)/N=N/OC(=O)[Si]1(C(=O)O/N=N/C(=O)OC(=O)O)O[Si](C(=O)O/N=N/C(=O)OC(=O)O)(C(=O)O/N=N/C(=O)OC(=O)O)O[Si](C(=O)O/N=N/C(=O)OC(=O)O)(C(=O)O/N=N/C(=O)OC(=O)O)O1 | 1800 | 6 C–N, 4 C–O, 6 C–Si, 6 N–O and O–H | 2 C2HO4, Si3O3, CH2O3, CHO3, CHO2 and 17 other small pieces |
| COB[SiH2]C[SiH](F)[SiH3] | 4000 | Si–H | C2H11BFOSi3 and H |
| Fc1ccc([SiH2]c2ccc([SiH2]c3ccc(F)cc3)c([SiH2]c3ccc(F)cc3)c2)cc1 | 4000 | C–Si and 2 Si–H | C18H14F2Si2 and C6H7FSi |
| CC(C)(C(=O)P)C12CC(C(C)(C)C(=O)P)(C1)C2 | 3200 | 4 C–C and 2 C–P | C11H18, 2 H2P and 2 CO (carbon monoxide) |
| O=C(NCC1CC1)c1ccc(C2CC23CC3C=CF)cc1 | 4000 | 4 C–C, C–H and 2 C–N | C10H7O, C4H6, C4H5F and H2N |
| O=C(NC#Cc1ccc(-c2ccccc2)cc1)C12C3C4C5C3C1(C(=O)NC#Cc1ccc(-c3ccccc3)cc1)C5(C(=O)NC#Cc1ccc(-c3ccccc3)cc1)C42 | 3200 | 3 C–C and C–N | C39H25N2O3 and C14H10N |
| O=[N+]([O-])NN[SiH2]P1([SiH2]NN[N+](=O)[O-])=NP([SiH2]NN[N+](=O)[O-])([SiH2]NN[N+](=O)[O-])=NP([SiH2]NN[N+](=O)[O-])([SiH2]NN[N+](=O)[O-])=N1 | 1800 | 2 N–N | P3Si6H24N19O8 and 2 NO2 |
| O=C(NF)c1cccc(C(=O)NF)c1 | 4000 | C–C, F–N and N–H | C8H5FN2O2 and HF |
| C=CC(=O)C12C3(C(=O)NC#N)C4C5(c6ccc(SO)cc6)C3C1([N+](=O)[O-])C5(C(=O)Oc1ccc(Br)cc1)C42C#CC(F)(F)c1ccccc1 | 3200 | 3 C–C, C–N and C–O | C29H16F2N2O5S, C6H4Br and NO2 |


| SMILES | first breaks at (K) | bonds broken | pieces |
| --- | --- | --- | --- |
| O=C(NC1CC1)PBC1CC12CC2c1ccc(/C=C/SSBr)cc1 | 3200 | B–P, C~C, 4 C–C, C–N and C–P | C10H10BrPS2, C3H6N, C3H4B and CO |
| O=C(c1ccc(C23CC4CC(CC(C4)C2)C3)cc1)c1c(OC2CCCCC2)c(Cl)cc2ccccc12 | 3200 | 2 C–C and C–O | C27H24ClO2, C4H7 and C2H4 (ethylene) |
| BS[SiH2][SiH2]OOS | 1000 | O–O | BSi2H6SO and HSO |
| Cc1cc2ccc3c(C)cc(C)c4ccc(c1C)c2c34 | none up to 4000 | none | C20H18 |
| CC(C)(C)SSC[PH]1=NP(CSSC(C)(C)C)(CSSC(C)(C)C)=NP(CSSC(C)(C)C)(CSSC(C)(C)C)=N1 | 3200 | C–H and 2 C–S | C17H39N3P3S8, C4H9S2 and C4H8 |
| CC(C)(C#N)NC(=O)NC1CC(NC(=O)NC(C)(C)C#N)C1NC(=O)NC(C)(C)C#N | 3200 | 2 C–C and 4 C–N | C9H14N4O, C4H6N, C3H4N2, 2 CHNO and CH3 |
| CNC(=O)c1ccc(-c2ccc3c(c2)C2(CSSC#CBr)c4cc(C(=O)NC(F)(F)C#N)ccc4C3(SSC(=O)NS)c3cc(C(=O)NC(N)(F)F)ccc32)cc1 | 3200 | C–S and N–S | C36H23BrF4N5O3S4, CHNO and HS |
| O=CC12CC3(C=O)CC(C=O)(C1)CC(C=O)(C2)C3 | 4000 | 5 C–C and 4 C–H | C10H10O2, C3H3O, CO and 3 H |
| CC(C)(C)Bc1ccc(BC(C)(C)C)c(BC(C)(C)C)c1BC(C)(C)C | 3200 | 2 B–C, 2 C~C and C–H | C18H34B4 and C4H8 |
| O=CBNNNC(=O)N(SBr)C1CCCCC1 | 2500 | B–C, B–N, C–H, 2 N–H and N–N | C7H13BrN2OS, BH3, CO (carbon monoxide) and N2 |
| COOC(=O)SSC12CC(SSC(=O)OOC)(C1)C2 | 1800 | C–S and O–O | C7H9O3S4, CH3O and CO2 (carbon dioxide) |
| O=S(=O)(C(F)(F)C(F)(F)Cl)C(F)(F)C(F)(F)Cl | 2500 | 2 C–S | 2 C2ClF4 and SO2 |


| SMILES | first breaks at (K) | bonds broken | pieces |
| --- | --- | --- | --- |
| F/C=C/SC#CC1CC12CC2C#CS/C=C/F | 3200 | 2 C–C and C–S | C11H8FS2 and C2H2F |
| NC12CC(CN=NCN=NCC34CC(N)(C3)C4)(C1)C2 | 2500 | 2 C–C and 2 C–N | C7H12N3, C6H10N and N2 |
| Fc1ccc(C23CC4CC(c5ccc(F)cc5)(C2)CC(c2ccc(F)cc2)(C4)C3)cc1 | 4000 | 6 C–C and 4 C–H | C16H10F2, C10H8F, CH3, CH2 and 2 H |
| O=C(OC(F)(F)C(=O)C(F)(F)F)C1CCC1C(=O)OC(F)(F)C(=O)C(F)(F)F | 3200 | 3 C–C and 2 C–O | C5H6O, C3F5O2, CF2O, CF3 and 2 CO |
| CC(C)(C)PC#CNC(=O)c1ccc2ccc3c(C(F)(F)F)c(C=O)cc4ccc1c2c43 | 3200 | C–P | C21H10F3NO2P and C4H9 |
| O=[N+]([O-])C[SiH](C[N+](=O)[O-])[Si](C[N+](=O)[O-])(C[N+](=O)[O-])C[N+](=O)[O-] | 3200 | C–H, 3 C–N, 2 C–Si and Si–H | C4H8NO2Si2, CH2NO2, HNO2 and 2 NO2 |
| O=C(O/C=C/C1CC1)[SiH2]S | 2500 | C–O and C–Si | C5H10OSSi and CO (carbon monoxide) |
| FC(F)(F)C12CC3CC(CC(P)(C3)C1)C2 | 4000 | C–C and C–P | C11H14F3 and H2P |
| C/C=C/C(C)(C)C1CC(C(C)(C)/C=C/C)C1C(C)(C)/C=C/C | 3200 | C–C | C21H35 and CH3 |
| NOC12CC3CC(ON)(C1)CC(ON)(C3)C2 | 3200 | C–C, 2 C–O and N–O | C10H13O, 2 H2NO and H2N |
| C=COOC12CC3CC(OOC=C)(C1)CC(OOC=C)(C3)C2 | 1800 | 2 C–C and 3 O–O | C10H13O3 and 3 C2H3O |
| C=C[SiH]1O[SiH2]O[SiH](C#CC23CC4CC(CC(C4)C2)C3)O1 | none up to 4000 | none | C14H22O3Si3 |


SMILES                                                                                     first breaks at (K)  bonds broken                          pieces
CC(C)(C12CC3CC(CP)(CC(C(=O)O)(C3)C1)C2)C(F)(F)C(F)(F)F                                     4000                 3 C–C                                 C12H18O2P and C5H6F5
BrOOB[SiH](BOOBr)BOOBr                                                                     1000                 B–Si and 2 O–O                        B2SiH3BrO3, BHO and 2 BrO
CONNC12C3C4C5C3C1C5(NNOC)C42                                                               2500                 2 C–H and N–O                         C9H13N4O, CHO and H2
CC(C)(C)OOC1CCCC(OOC(C)(C)C)C1                                                             3200                 4 C–C, C–H and 2 O–O                  C5H10O, 2 C3H6O, 2 CH3 and CO (carbon monoxide)
CC(C)(/C=C/P)c1ccc2ccc3c(C(C)(C)/C=C/P)cc(C(C)(C)/C=C/P)c4ccc1c2c34                        3200                 3 C–C and P–H                         C28H27P3, 3 CH3 and H
c1ccc(COOP2(OOCc3ccccc3)=NP(OOCc3ccccc3)(OOCc3ccccc3)=NP(OOCc3ccccc3)(OOCc3ccccc3)=N2)cc1  2500                 2 C–C, 4 C–H, 2 N=P, 2 N–P and 5 O–O  C7H7O3P, 2 C7H6O, C7H5O, 2 C6H5, P2NO4 and 6 other small pieces
C=CCC(=O)c1ccc(-c2ccc3c(c2)C2c4ccccc4C3c3ccc([SiH2]SSC(=O)O)cc32)cc1                       3200                 C–S, O–H and S–Si                     C30H24OS2Si and CO2 (carbon dioxide)
O=C(c1ccccc1)S(=O)(=O)C(=O)c1ccccc1                                                        2500                 2 C–C and 2 C–S                       2 C6H5, SO2 and 2 CO (carbon monoxide)


SMILES,first breaks at (K),bonds broken,pieces
CC(C)(C)OOC1CC(C(=O)/N=N/C#C[SiH3])C1C(=O)OC(=O)O,2500,"C–C, 2 C–N, C–O and O–H","C9H15O4, C2H3Si, CO2 (carbon dioxide), CO (carbon monoxide) and N2 (nitrogen)"
CC(C)(C)C#Cc1ccc(C(=O)C2CC(C(=O)c3ccc(C#CC(C)(C)C)cc3)C2C(=O)c2ccc(C#CC(C)(C)C)cc2)cc1,3200,3 C–C,"C28H28O2, C14H13O and CH3"
O=C(O)C12CC(NO)(C1)C2,3200,C–C and N–O,C6H8NO2 and HO
O=C(C#Cc1ccccc1)C=C[Si](C=CC(=O)C#Cc1ccccc1)(C=CC(=O)C#Cc1ccccc1)C=CC(=O)C#Cc1ccccc1,4000,3 C–C,C43H28O3Si and CO (carbon monoxide)


| SMILES | first breaks at (K) | bonds broken | pieces |
| --- | --- | --- | --- |
| O=C(NSC12CC(NO)(C1)C2)C12C3C4C5C3C1(C(=O)NSC13CC(NO)(C1)C3)C5(C(=O)NSC13CC(NO)(C1)C3)C42C(=O)NSC12CC(NO)(C1)C2 | 3200 | C=O, 12 C–C, C–H, N–H and 3 N–S | C16H14N4O3S, 2 C5H8NOS, C3H6NO, C2H2S, CHNO and HO |
| O=CC1CC([SiH2]NSS[SiH3])CC(SCc2ccccc2)C1 | 2500 | C–H and C–S | C7H16NOS2Si2 and C7H7S |
| O=C(NS)SSCc1ccc2c(c1)C1c3cc(OC(F)(F)S)ccc3C2(CC(=O)[N+](=O)[O-])c2cc(C(=O)Oc3ccc([N+](=O)[O-])cc3)ccc21 | 2500 | C–C, C–N and N=O | C31H21F2N2O6S4, CO2 (carbon dioxide) and NO |
| S[SiH2]C[SiH2]C12C3C4([SiH2]C[SiH2]S)C1([SiH2]C[SiH2]S)C1([SiH2]C[SiH2]S)C2([SiH2]C[SiH2]S)C3([SiH2]C[SiH2]S)C41[SiH2]C[SiH2]S | 2500 | Si–H and S–H | C15H48S7Si14 and H2 |